Computed bond dissociation enthalpies (isolated molecules, 298.15 K, ±1.9 kJ/mol)

CCCOCC1CC1:

bond,radicals formed,bond dissociation enthalpy (kJ/mol)
C-H,CCCOCC1[CH]C1 + [H],455
C-H,CCCOC[C]1CC1 + [H],450
C-H,[CH2]CCOCC1CC1 + [H],425
C-H,C[CH]COCC1CC1 + [H],418
C-C,[CH2]OCCC + [CH]1CC1,399
C-H,CC[CH]OCC1CC1 + [H],399
C-H,CCCO[CH]C1CC1 + [H],391
C-C,[CH3] + [CH2]COCC1CC1,378
C-C,[CH2]C + [CH2]OCC1CC1,361
C-O,[CH2]CC + [O]CC1CC1,358
C-O,CCC[O] + [CH2]C1CC1,347

CCCOCCC:

bond,radicals formed,bond dissociation enthalpy (kJ/mol)
C-H,[CH2]CCOCCC + [H],425
C-H,C[CH]COCCC + [H],418
C-H,CC[CH]OCCC + [H],399
C-C,[CH3] + [CH2]COCCC,379
C-C,[CH2]C + [CH2]OCCC,361
C-O,[CH2]CC + CCC[O],360

CCCOCCCO:

bond,radicals formed,bond dissociation enthalpy (kJ/mol)
O-H,CCCOCCC[O] + [H],447
C-H,[CH2]CCOCCCO + [H],425
C-H,CCCOC[CH]CO + [H],423
C-H,C[CH]COCCCO + [H],418
C-O,[CH2]CCOCCC + [OH],403
C-H,CC[CH]OCCCO + [H],402
C-H,CCCO[CH]CCO + [H],400
C-H,CCCOCC[CH]O + [H],391
C-C,[CH3] + [CH2]COCCCO,379
C-C,[CH2]COCCC + [CH2]O,374
C-C,[CH2]OCCC + [CH2]CO,372
C-O,CCC[O] + [CH2]CCO,369
C-O,[CH2]CC + [O]CCCO,366
C-C,[CH2]C + [CH2]OCCCO,365

CCCOCCO:

bond,radicals formed,bond dissociation enthalpy (kJ/mol)
O-H,CCCOCC[O] + [H],447
C-H,[CH2]CCOCCO + [H],425
C-H,C[CH]COCCO + [H],418
C-O,[CH2]COCCC + [OH],403
C-H,CCCO[CH]CO + [H],401
C-H,CC[CH]OCCO + [H],400
C-H,CCCOC[CH]O + [H],400
C-C,[CH3] + [CH2]COCCO,379
C-O,CCC[O] + [CH2]CO,366
C-O,[CH2]CC + [O]CCO,363
C-C,[CH2]C + [CH2]OCCO,363
C-C,[CH2]OCCC + [CH2]O,356